Enthalpies of homolysis, calculated (isolated molecules, 298.15 K, ±1.9 kJ/mol):

**CC(=O)NCC#CCCl**

| bond | radicals formed | enthalpy of homolysis (kJ/mol) |
| --- | --- | --- |
| C-C | [CH3] + O=[C]NCC#CCCl | 371.7 |
| C-N | C[C]=O + [NH]CC#CCCl | 403.2 |
| C-N | CC([NH])=O + [CH2]C#CCCl | 343.3 |
| C-C | [CH2]NC(C)=O + [C]#CCCl | 489.9 |
| C-C | [C]#CCNC(C)=O + [CH2]Cl | 504.0 |
| C-Cl | [CH2]C#CCNC(C)=O + [Cl] | 292.7 |
| C-H | [CH2]C(=O)NCC#CCCl + [H] | 412.5 |
| N-H | CC(=O)[N]CC#CCCl + [H] | 452.8 |
| C-H | CC(=O)N[CH]C#CCCl + [H] | 340.8 |
| C-H | CC(=O)NCC#C[CH]Cl + [H] | 365.1 |

**CC(=O)Nc1coc(C#N)n1**

| bond | radicals formed | enthalpy of homolysis (kJ/mol) |
| --- | --- | --- |
| C-C | [CH3] + N#Cc1nc(N[C]=O)co1 | 381.7 |
| C-N | C[C]=O + N#Cc1nc([NH])co1 | 356.7 |
| C-N | CC([NH])=O + N#Cc1n[c]co1 | 502.3 |
| C-C | CC(=O)Nc1co[c]n1 + [C]#N | 559.7 |
| C-H | [CH2]C(=O)Nc1coc(C#N)n1 + [H] | 410.1 |
| N-H | CC(=O)[N]c1coc(C#N)n1 + [H] | 419.7 |
| C-H | CC(=O)Nc1[c]oc(C#N)n1 + [H] | 518.0 |

**CC(C)CC=O**

| bond | radicals formed | enthalpy of homolysis (kJ/mol) |
| --- | --- | --- |
| C-C | [CH3] + C[CH]CC=O | 369.8 |
| C-C | C[CH]C + [CH2]C=O | 339.8 |
| C-C | [CH2]C(C)C + [CH]=O | 350.8 |
| C-H | [CH2]C(C)CC=O + [H] | 425.9 |
| C-H | C[C](C)CC=O + [H] | 404.2 |
| C-H | CC(C)[CH]C=O + [H] | 380.4 |
| C-H | CC(C)C[C]=O + [H] | 372.3 |

**CC(N)(O)F**

| bond | radicals formed | enthalpy of homolysis (kJ/mol) |
| --- | --- | --- |
| C-C | [CH3] + N[C](O)F | 389.1 |
| C-N | C[C](O)F + [NH2] | 396.1 |
| C-O | C[C](N)F + [OH] | 435.4 |
| C-F | C[C](N)O + [F] | 506.9 |
| C-H | [CH2]C(N)(O)F + [H] | 436.3 |
| N-H | CC([NH])(O)F + [H] | 440.4 |
| O-H | CC(N)([O])F + [H] | 446.6 |